Calculated geometry (isolated molecules, Å, at the energy minimum)

C[C@H](n1ccnc1)[C@@]12CCCCC[C@@H]1CCC2, C15H24N2:

41
C15H24N2
C 1.01 0.27 0.89
H -0.18 -0.85 -1.99
C 0.12 2.43 -1.49
N -1.66 -0.44 1.61
H 3.28 -2.36 0.49
H 0.57 0.61 1.83
H -1.61 1.96 -0.33
H 1.18 2.61 -1.33
H 2.05 -1.11 2.15
H 1.97 -0.29 -2.96
C 2.39 -1.53 -1.28
H 1.79 0.99 0.64
H -2.26 -0.55 -1.72
H -0.34 3.36 -1.83
H -2.50 1.54 1.71
C 2.81 -1.42 0.18
C -2.38 0.28 3.55
H -0.24 2.40 0.68
C 1.84 -0.24 -1.87
C 0.35 0.04 -1.64
C -0.10 0.38 -0.17
C -0.07 1.27 -2.46
H 0.93 -1.90 1.08
C -2.24 0.64 2.23
H 3.26 -1.84 -1.86
C -2.51 -0.46 -0.67
C -1.49 -1.38 2.57
H -1.05 -2.34 2.35
H -3.21 -1.26 -0.41
H 2.45 0.61 -1.54
H 3.58 -0.65 0.27
H -3.03 0.49 -0.52
H -1.12 1.21 -2.74
C 1.67 -1.10 1.13
C -0.53 1.87 -0.23
C -1.27 -0.57 0.21
H -2.80 0.87 4.35
H 0.51 1.37 -3.38
H -0.90 -1.59 0.12
N -1.91 -0.99 3.75
H 1.65 -2.33 -1.39

Rotational constants (GHz): 0.738, 0.388, 0.308

C[C@H](n1cncn1)[C@]1(B(O)O)CCO[C@@H](NO)S1, C8H15BN4O4S:

33
C8H15BN4O4S
H 0.48 0.26 4.21
H -1.89 -2.00 0.66
H -2.93 -0.59 0.53
C 1.83 0.38 1.65
H 2.76 0.98 3.31
N -0.36 -1.23 -3.03
O -1.25 1.91 1.86
C -1.31 -0.59 -0.88
H 1.32 2.87 -0.36
O 1.62 1.68 1.21
H -0.06 -3.17 -0.47
C -0.36 0.31 -0.05
N -0.59 -1.53 -1.73
N 1.99 0.35 3.08
H 2.75 -0.04 1.23
C -0.02 -2.72 -1.44
C 1.66 1.85 -0.20
H -0.55 1.53 2.41
O -2.08 2.12 -0.31
H 1.34 0.01 -1.31
H -3.03 -1.87 -0.69
H 0.32 1.35 -1.81
N 0.57 -3.22 -2.51
H -2.56 2.84 0.11
S 0.42 -0.72 1.25
B -1.25 1.50 0.58
C 0.34 -2.27 -3.45
C -2.35 -1.31 -0.04
H 0.68 -2.35 -4.46
C 0.76 0.85 -0.94
O 0.86 0.98 3.70
H -1.81 0.07 -1.58
H 2.69 1.76 -0.55

Rotational constants (GHz): 0.644, 0.296, 0.265

C[C@H](n1nccn1)[C@]1(O)C[C@H](Cl)CC[C@@]1(/C=N\O)NN, C11H19ClN6O2:

39
C11H19ClN6O2
H 2.84 0.35 1.75
H -2.45 0.10 -1.48
N -1.73 1.15 0.68
H -0.88 -1.79 -2.41
H 1.25 -1.76 -1.16
C 0.11 2.17 -0.69
C 0.91 -0.26 1.08
N 1.66 -2.57 1.26
H -3.43 2.13 0.97
C -0.04 -0.36 -0.17
H 0.45 0.38 1.82
N 0.96 -1.55 1.74
H 1.77 -4.55 1.94
H 2.87 -0.51 0.21
C 0.44 -3.11 3.04
C -1.66 0.80 -1.72
H 0.39 2.37 -1.71
H -1.20 1.27 1.53
C -0.17 -1.00 -2.60
H 0.71 3.58 1.88
C 0.75 -0.82 -1.40
C 2.32 0.22 0.81
H -2.11 3.11 0.93
H -0.13 1.03 -3.26
N -2.56 2.31 0.49
H -1.70 -0.94 0.60
H -0.03 -3.61 3.86
C -0.81 0.98 -0.45
H -1.56 0.15 -3.77
H 2.32 1.18 0.29
N 0.58 3.05 0.10
O 0.27 2.84 1.46
O -1.02 -1.35 0.06
H 1.52 -0.09 -1.65
H -2.13 1.75 -1.95
N 0.21 -1.82 2.79
C -0.88 0.30 -2.93
C 1.34 -3.58 2.08
Cl 0.81 -1.54 -4.01

Rotational constants (GHz): 0.349, 0.301, 0.204